Geometry (computed, isolated molecules, Å, at the energy minimum)

C=CCO/C=C\CCl, C6H9ClO

17
C=CCO/C=C\CCl
C -1.782 1.197 0.439
C -1.228 1.794 -0.613
C -0.135 1.203 -1.449
O 0.316 -0.055 -0.974
C 1.136 0.010 0.105
C 1.400 -1.061 0.855
C 0.777 -2.384 0.610
Cl -0.543 -2.704 1.803
H -2.570 1.683 0.995
H -1.468 0.216 0.766
H -1.562 2.777 -0.924
H -0.489 1.025 -2.464
H 0.709 1.897 -1.513
H 1.574 0.980 0.309
H 2.071 -0.944 1.692
H 0.316 -2.435 -0.369
H 1.480 -3.200 0.734

Rotational constants (GHz): 2.854, 0.914, 0.759

CON1CCN(C(C)=O)CC1, C7H14N2O2

25
CON1CCN(C(C)=O)CC1
C 3.685 0.206 -0.928
O 2.622 0.894 -0.296
N 1.441 0.087 -0.409
C 0.507 0.838 -1.240
C -0.794 0.062 -1.338
N -1.320 -0.189 -0.009
C -2.653 -0.013 0.233
C -3.160 -0.375 1.611
O -3.408 0.431 -0.617
C -0.382 -0.828 0.891
C 0.914 -0.036 0.942
H 3.464 0.025 -1.981
H 4.552 0.857 -0.843
H 3.884 -0.745 -0.434
H 0.325 1.832 -0.814
H 0.949 0.953 -2.228
H -1.542 0.619 -1.893
H -0.613 -0.889 -1.847
H -2.972 -1.423 1.842
H -2.686 0.233 2.380
H -4.228 -0.193 1.617
H -0.166 -1.844 0.543
H -0.802 -0.892 1.889
H 0.735 0.953 1.380
H 1.649 -0.563 1.548

Rotational constants (GHz): 2.967, 0.576, 0.510